**Bond lengths and angles, computed (isolated molecules, atoms numbered as in the SMILES, hydrogens last)**

CC/C(=C/c1csnn1)[C@]1(C(C)=O)O[C@H](F)NC[C@@H]1C(C)=O:

bond,length (Å)
C1-C2,1.519
C2-C3,1.509
C3=C4,1.341
C4-C5,1.474
C5:C6,1.373
C6:S7,1.681
S7:N8,1.677
N8:N9,1.286
C3-C10,1.530
C10-C11,1.553
C11-C12,1.508
C11=O13,1.209
C10-O14,1.429
O14-C15,1.414
C15-F16,1.352
C15-N17,1.412
N17-C18,1.461
C18-C19,1.540
C19-C20,1.522
C20-C21,1.501
C20=O22,1.216
N9:C5,1.372
C19-C10,1.548

angle,value (degrees)
C1-C2-C3,115.5
C2-C3-C4,121.4
C2-C3-C10,115.7
C4-C3-C10,122.9
C3-C4-C5,126.9
C4-C5-C6,126.2
C4-C5-N9,120.9
C6-C5-N9,112.8
C5-C6-S7,108.3
C6-S7-N8,93.1
S7-N8-N9,111.3
N8-N9-C5,114.4
C3-C10-C11,110.1
C3-C10-O14,105.6

CC/C(=C/c1csnn1)[C@]1(C(C)=O)O[C@@H](F)NC[C@@H]1C(C)=O:

bond,length (Å)
C1-C2,1.520
C2-C3,1.516
C3=C4,1.342
C4-C5,1.470
C5:C6,1.372
C6:S7,1.682
S7:N8,1.684
N8:N9,1.282
C3-C10,1.524
C10-C11,1.554
C11-C12,1.505
C11=O13,1.208
C10-O14,1.423
O14-C15,1.404
C15-F16,1.383
C15-N17,1.408
N17-C18,1.459
C18-C19,1.533
C19-C20,1.524
C20-C21,1.503
C20=O22,1.215
N9:C5,1.376
C19-C10,1.548

angle,value (degrees)
C1-C2-C3,116.6
C2-C3-C4,120.1
C2-C3-C10,113.2
C4-C3-C10,126.5
C3-C4-C5,133.7
C4-C5-C6,132.4
C4-C5-N9,114.8
C6-C5-N9,112.6
C5-C6-S7,108.5
C6-S7-N8,93.1
S7-N8-N9,111.0
N8-N9-C5,114.8
C3-C10-C11,107.6
C3-C10-O14,108.8

O=S(=O)(N[C@H]1C[C@H]2SCOC[C@H]2N1)c1ccccc1:

bond,length (Å)
O1=S2,1.426
S2=O3,1.425
S2-N4,1.630
N4-C5,1.459
C5-C6,1.547
C6-C7,1.525
C7-S8,1.820
S8-C9,1.811
C9-O10,1.399
O10-C11,1.417
C11-C12,1.516
C12-N13,1.459
S2-C14,1.767
C14:C15,1.390
C15:C16,1.391
C16:C17,1.391
C17:C18,1.393
C18:C19,1.389
N13-C5,1.466
C19:C14,1.393
C12-C7,1.535

angle,value (degrees)
O1-S2-O3,122.4
O1-S2-N4,107.4
O1-S2-C14,107.0
O3-S2-N4,105.5
O3-S2-C14,107.8
N4-S2-C14,105.7
S2-N4-C5,120.9
N4-C5-C6,114.9
N4-C5-N13,109.4
C6-C5-N13,105.0
C5-C6-C7,104.1
C6-C7-S8,108.4
C6-C7-C12,100.6
S8-C7-C12,112.6

O=S(=O)(N[C@H]1C[C@@H]2SCOC[C@@H]2N1)c1ccccc1:

bond,length (Å)
O1=S2,1.425
S2=O3,1.427
S2-N4,1.634
N4-C5,1.473
C5-C6,1.547
C6-C7,1.526
C7-S8,1.818
S8-C9,1.808
C9-O10,1.403
O10-C11,1.417
C11-C12,1.515
C12-N13,1.463
S2-C14,1.765
C14:C15,1.393
C15:C16,1.389
C16:C17,1.393
C17:C18,1.390
C18:C19,1.391
N13-C5,1.460
C19:C14,1.391
C12-C7,1.534

angle,value (degrees)
O1-S2-O3,122.3
O1-S2-N4,106.1
O1-S2-C14,107.9
O3-S2-N4,106.6
O3-S2-C14,107.1
N4-S2-C14,105.8
S2-N4-C5,119.5
N4-C5-C6,111.1
N4-C5-N13,106.6
C6-C5-N13,107.6
C5-C6-C7,103.9
C6-C7-S8,108.1
C6-C7-C12,101.4
S8-C7-C12,111.1